# Computed conformers (isolated molecules, atoms numbered as in the SMILES, hydrogens last, machine-learned potential, ±0.1 kcal/mol)

## N[C@H]1[C@H](Oc2ccnc3ncccc23)[C@H]1OC(F)(F)F

conformer	shape	relative energy (kcal/mol)
1	H21-N1-C2-C3 96°; C2-C3-O4-C5 81°; C3-O4-C5-C6 2°; C3-C15-O16-C17 161°; C15-O16-C17-F18 -60°	0.00
2	H21-N1-C2-C3 -43°; C2-C3-O4-C5 77°; C3-O4-C5-C6 -3°; C3-C15-O16-C17 -87°; C15-O16-C17-F18 63°	0.14
3	H21-N1-C2-C3 -149°; C2-C3-O4-C5 -152°; C3-O4-C5-C6 3°; C3-C15-O16-C17 162°; C15-O16-C17-F18 61°	0.50
4	H21-N1-C2-C3 -53°; C2-C3-O4-C5 -147°; C3-O4-C5-C6 0°; C3-C15-O16-C17 169°; C15-O16-C17-F18 -60°	1.35

## N[C@H]1[C@@H](Oc2ccnc3ncccc23)[C@@H]1OC(F)(F)F

conformer	shape	relative energy (kcal/mol)
1	H21-N1-C2-C3 80°; C2-C3-O4-C5 150°; C3-O4-C5-C6 0°; C3-C15-O16-C17 -153°; C15-O16-C17-F18 -58°	0.00
2	H21-N1-C2-C3 -40°; C2-C3-O4-C5 -82°; C3-O4-C5-C6 -3°; C3-C15-O16-C17 84°; C15-O16-C17-F18 175°	0.65
3	H21-N1-C2-C3 -40°; C2-C3-O4-C5 -84°; C3-O4-C5-C6 0°; C3-C15-O16-C17 -153°; C15-O16-C17-F18 -57°	0.83
4	H21-N1-C2-C3 -141°; C2-C3-O4-C5 -88°; C3-O4-C5-C6 9°; C3-C15-O16-C17 85°; C15-O16-C17-F18 -63°	0.88

## N[C@@H]1[C@H](OC(F)(F)F)[C@@H]1Oc1ccnc2ncccc12

conformer	shape	relative energy (kcal/mol)
1	H21-N1-C2-C3 139°; C2-C3-O4-C5 -163°; C3-O4-C5-F6 -64°; C3-C9-O10-C11 -148°; C9-O10-C11-C12 -2°	0.00
2	H21-N1-C2-C3 -74°; C2-C3-O4-C5 -162°; C3-O4-C5-F6 -63°; C3-C9-O10-C11 -157°; C9-O10-C11-C12 9°	0.36
3	H21-N1-C2-C3 139°; C2-C3-O4-C5 104°; C3-O4-C5-F6 -177°; C3-C9-O10-C11 -150°; C9-O10-C11-C12 -1°	0.94

## CS[C@]1(C(C)=O)CCCSC1

conformer	shape	relative energy (kcal/mol)
1	C1-S2-C3-C4 67°; S2-C3-C4-C5 79°; S2 on C3 equatorial; C4 on C3 axial	0.00
2	C1-S2-C3-C4 -65°; S2-C3-C4-C5 -82°; S2 on C3 equatorial; C4 on C3 axial	1.18
3	C1-S2-C3-C4 -73°; S2-C3-C4-C5 -81°; S2 on C3 axial; C4 on C3 equatorial	2.18
4	C1-S2-C3-C4 -92°; S2-C3-C4-C5 62°; S2 on C3 axial; C4 on C3 equatorial	5.10
5	C1-S2-C3-C4 56°; S2-C3-C4-C5 80°	5.80

## COCCN(C)/C=C/P(C)C

conformer	shape	relative energy (kcal/mol)
1	C1-O2-C3-C4 -177°; O2-C3-C4-N5 66°; C3-C4-N5-C6 -78°; C4-N5-C7-C8 -159°; C7-C8-P9-C10 -133°	0.00
2	C1-O2-C3-C4 -178°; O2-C3-C4-N5 68°; C3-C4-N5-C6 -85°; C4-N5-C7-C8 5°; C7-C8-P9-C10 -127°	0.53
3	C1-O2-C3-C4 179°; O2-C3-C4-N5 179°; C3-C4-N5-C6 -72°; C4-N5-C7-C8 -158°; C7-C8-P9-C10 -134°	0.81
4	C1-O2-C3-C4 77°; O2-C3-C4-N5 63°; C3-C4-N5-C6 -77°; C4-N5-C7-C8 -158°; C7-C8-P9-C10 -133°	1.66

## COCCN(C)/C=C\P(C)C

conformer	shape	relative energy (kcal/mol)
1	C1-O2-C3-C4 178°; O2-C3-C4-N5 -71°; C3-C4-N5-C6 83°; C4-N5-C7-C8 -7°; C7-C8-P9-C10 144°	0.00
2	C1-O2-C3-C4 -177°; O2-C3-C4-N5 69°; C3-C4-N5-C6 -85°; C4-N5-C7-C8 8°; C7-C8-P9-C10 -137°	0.01
3	C1-O2-C3-C4 -176°; O2-C3-C4-N5 67°; C3-C4-N5-C6 -80°; C4-N5-C7-C8 -160°; C7-C8-P9-C10 -130°	0.77
4	C1-O2-C3-C4 -175°; O2-C3-C4-N5 66°; C3-C4-N5-C6 70°; C4-N5-C7-C8 162°; C7-C8-P9-C10 -130°	0.98